## Electron affinities of radicals, calculated (gas phase, 298.15 K, machine-learned potential, ±2 kJ/mol)

| radical | anion | electron affinity (kJ/mol) |
| --- | --- | --- |
| [C]#CCN(C)C(=O)CC(C)=O | [C-]#CCN(C)C(=O)CC(C)=O | 349 |
| C#CCN(C)C(=O)[CH]C(C)=O | C#CCN(C)C(=O)[CH-]C(C)=O | 260 |
| C#CCN(C)C(=O)CC([CH2])=O | C#CCN(C)C(=O)CC([CH2-])=O | 224 |